Conformers of C1CC[C@]23CCC[C@@H]2SCC[C@@H]3C1, calculated (gas phase, atoms numbered as in the SMILES, hydrogens last, ±0.4 kJ/mol)

| conformer | shape | energy above the lowest (kJ/mol) |
| --- | --- | --- |
| 1 | C5 on C4 axial; C8 on C4 equatorial; C11 on C12 axial; C3 on C4 axial; C5 on C4 equatorial; C7 on C8 equatorial; C13 on C12 equatorial | 0.00 |
| 2 | differs in other angles | 24.15 |
| 3 | differs in other angles | 32.35 |